# Reaction enthalpies from bond strengths, calculated (gas phase, 298.15 K, bond dissociation enthalpies in kcal/mol, from a machine-learned potential, ±0.6 kcal/mol)

COc1ccccc1OC + hydrogen fluoride (F) -> fluoromethane (CF) + COc1ccccc1O; broken C-O in COc1ccccc1OC 60.3, F-H in hydrogen fluoride (F) 136.3; formed C-F in fluoromethane (CF) 110.3, O-H in COc1ccccc1O 87.1; ΔH 196.6 - 197.4 = -0.8 kcal/mol

COc1ccccc1OC(C)=O + chlorine (ClCl) -> COc1ccc(Cl)cc1OC(C)=O + hydrogen chloride (Cl); broken C-H in COc1ccccc1OC(C)=O 113.8, Cl-Cl in chlorine (ClCl) 57.8; formed C-Cl in COc1ccc(Cl)cc1OC(C)=O 97.2, H-Cl in hydrogen chloride (Cl) 103.0; ΔH 171.6 - 200.2 = -28.6 kcal/mol

COc1ccccc1S(C)(=O)=O + chlorine (ClCl) -> COc1ccc(Cl)cc1S(C)(=O)=O + hydrogen chloride (Cl); broken C-H in COc1ccccc1S(C)(=O)=O 114.2, Cl-Cl in chlorine (ClCl) 57.8; formed C-Cl in COc1ccc(Cl)cc1S(C)(=O)=O 96.9, H-Cl in hydrogen chloride (Cl) 103.0; ΔH 172.0 - 199.9 = -27.9 kcal/mol